## Computed enthalpies of homolysis (isolated molecules, 298.15 K, machine-learned potential, ±0.5 kcal/mol)

### CSc1ccc(C#N)[nH]1

bond  radicals formed                             enthalpy of homolysis (kcal/mol)
C-C   CSc1cc[c][nH]1 + [C]#N                      139.2
C-H   CSc1c[c]c(C#N)[nH]1 + hydrogen atom, [H]    120.4
C-H   CSc1[c]cc(C#N)[nH]1 + hydrogen atom, [H]    120.2
C-H   [CH2]Sc1ccc(C#N)[nH]1 + hydrogen atom, [H]  94.6
C-S   C[S] + N#Cc1cc[c][nH]1                      92.9
N-H   CSC1=CC=C(C#N)[N]1 + hydrogen atom, [H]     86.5
C-S   methyl radical, [CH3] + N#Cc1ccc([S])[nH]1  59.2

### CSc1ccc(C2CC2)[nH]1

bond  radicals formed                               enthalpy of homolysis (kcal/mol)
C-C   CSc1cc[c][nH]1 + [CH]1CC1                     119.6
C-H   CSc1[c]cc(C2CC2)[nH]1 + hydrogen atom, [H]    119.5
C-H   CSc1c[c]c(C2CC2)[nH]1 + hydrogen atom, [H]    119.0
C-H   CSc1ccc(C2[CH]C2)[nH]1 + hydrogen atom, [H]   108.6
C-H   CSc1ccc([C]2CC2)[nH]1 + hydrogen atom, [H]    95.8
C-H   [CH2]Sc1ccc(C2CC2)[nH]1 + hydrogen atom, [H]  94.8
C-S   C[S] + [c]1ccc(C2CC2)[nH]1                    94.2
N-H   CSC1=CC=C(C2CC2)[N]1 + hydrogen atom, [H]     82.3
C-S   methyl radical, [CH3] + [S]c1ccc(C2CC2)[nH]1  56.4

### CSc1ccc(CO)[nH]1

bond  radicals formed                               enthalpy of homolysis (kcal/mol)
C-H   CSc1[c]cc(CO)[nH]1 + hydrogen atom, [H]       119.8
C-H   CSc1c[c]c(CO)[nH]1 + hydrogen atom, [H]       119.0
C-C   CSc1cc[c][nH]1 + [CH2]O                       107.3
O-H   CSc1ccc(C[O])[nH]1 + hydrogen atom, [H]       105.4
C-H   [CH2]Sc1ccc(CO)[nH]1 + hydrogen atom, [H]     94.9
C-S   C[S] + OCc1cc[c][nH]1                         93.9
N-H   CSC1=CC=C(CO)[N]1 + hydrogen atom, [H]        86.4
C-H   CSc1ccc([CH]O)[nH]1 + hydrogen atom, [H]      83.4
C-O   [CH2]c1ccc(SC)[nH]1 + hydroxyl radical, [OH]  79.5
C-S   methyl radical, [CH3] + OCc1ccc([S])[nH]1     57.9

### CSc1ccc(F)[nH]1

bond  radicals formed                           enthalpy of homolysis (kcal/mol)
C-F   CSc1cc[c][nH]1 + fluorine atom, [F]       125.9
C-H   CSc1c[c]c(F)[nH]1 + hydrogen atom, [H]    121.1
C-H   CSc1[c]cc(F)[nH]1 + hydrogen atom, [H]    119.7
C-H   [CH2]Sc1ccc(F)[nH]1 + hydrogen atom, [H]  92.5
C-S   C[S] + Fc1cc[c][nH]1                      92.2
N-H   CSC1=CC=C(F)[N]1 + hydrogen atom, [H]     76.7
C-S   methyl radical, [CH3] + Fc1ccc([S])[nH]1  54.6